Computed geometry (isolated molecules, Å, at the energy minimum)

CCc1cccc(C(=O)OCCO)c1, C11H14O3:

Rotational constants (GHz): 1.545, 0.320, 0.278

28
C11H14O3
H 3.2177 1.5487 1.7731
H -2.8213 -1.8610 1.9782
H 0.8889 1.3663 -3.3461
O -2.5454 -0.0130 -0.3346
H -1.2169 0.8223 -2.1540
C -3.8010 -0.2350 0.3452
C -1.4286 -0.2226 0.3649
H -5.2113 -1.8125 0.5480
H 3.4800 -0.8045 0.9442
C -0.2027 0.1326 -0.3924
C 2.1467 0.7440 -1.7235
C -4.1277 -1.7004 0.5772
O -1.4167 -0.6584 1.4967
C -0.2606 0.6589 -1.6820
C 1.0283 -0.0827 0.2247
C 3.9607 1.2943 1.0181
H -3.7975 0.3043 1.2914
O -3.7135 -2.1956 1.8276
C 3.5426 0.0382 0.2551
H 3.0633 0.9804 -2.2493
H -3.7117 -2.2839 -0.2516
H -4.5262 0.2101 -0.3302
H 4.0514 2.1431 0.3408
H 1.0410 -0.4950 1.2251
H 4.9185 1.1492 1.5153
C 2.2172 0.2205 -0.4316
C 0.9216 0.9623 -2.3443
H 4.3033 -0.2107 -0.4861

CO/C=C/P(C)C, C5H11OP:

Rotational constants (GHz): 4.427, 0.974, 0.941

18
C5H11OP
H 2.6909 0.1312 -1.2472
C -2.0680 -1.1589 0.7127
C 0.0749 0.2906 -0.3261
H 2.8530 0.3230 -3.0105
H 1.6459 -0.8032 -2.3430
H 0.1821 -0.6001 2.4316
C -0.4269 0.3054 2.4154
C 2.1561 0.1501 -2.1979
H -2.5462 -1.2826 -0.2575
P -1.3060 0.5116 0.8134
C 0.2695 1.2021 -1.2896
H -0.3838 2.0583 -1.3933
O 1.2326 1.2234 -2.2322
H -2.8326 -1.2529 1.4839
H -1.3303 -1.9514 0.8498
H -1.1561 0.2534 3.2238
H 0.2143 1.1679 2.5899
H 0.7304 -0.5678 -0.2233

CO/C=C\P(C)C, C5H11OP:

Rotational constants (GHz): 4.896, 1.115, 0.994

18
C5H11OP
H 0.1376 1.5941 -1.3352
H 1.3876 -2.6000 -0.3325
H -0.6335 2.2812 0.8488
H 0.7873 -1.5760 0.9788
H -2.5403 1.4282 2.3377
H 2.0689 -0.9735 -0.0928
C 0.8336 -0.7262 -2.6922
C -0.1660 0.8262 -0.6353
O -0.9692 0.3485 1.5197
H -0.9564 1.6688 3.1180
C -0.5900 1.2351 0.5632
H 0.2430 -0.2007 -3.4416
H 1.7649 -0.1837 -2.5249
H 1.0663 -1.7154 -3.0848
C -1.6114 0.9409 2.6362
H -1.8326 0.1382 3.3312
P -0.1504 -0.9117 -1.1509
C 1.1605 -1.5739 -0.0433

CN1COC[C@@H](S(C)(=O)=O)[C@@H]1NC(=O)Nc1ncn[nH]1, C9H16N6O4S:

Rotational constants (GHz): 0.597, 0.178, 0.151

36
C9H16N6O4S
H 2.0236 0.3828 4.4577
C -0.8483 -1.5949 -1.0498
N -2.9937 -1.9888 -2.9537
N 0.1646 -1.1860 -0.2075
O -0.3630 -0.5205 3.3558
C -3.9886 -0.5268 -4.0476
H 2.1487 1.8296 2.6727
C 1.2885 0.2263 1.4762
O 1.5140 2.5830 0.9236
H 2.5795 1.0116 -0.9381
C 1.6391 0.9145 -1.4860
H 2.2604 -0.0770 1.0838
N -3.9622 -1.8343 -3.8957
N -3.1107 0.1751 -3.2751
H 0.3802 1.8877 2.5068
H 0.5027 -1.9434 0.3708
C 0.2140 0.1329 0.3750
H -0.4907 2.6243 0.4455
H -2.6870 -2.8800 -2.6012
S 0.9062 -0.9031 2.8113
H 1.6329 1.6476 -2.2896
H -0.7463 0.3996 0.8345
H -1.1497 0.3668 -1.5998
H -4.6636 -0.0541 -4.7385
O -1.0992 -2.7733 -1.2339
N -1.5177 -0.5753 -1.6758
C 1.3208 1.6760 1.9851
C 0.4764 2.4506 -0.0371
H 3.1323 -0.7300 3.5753
C 2.1514 -0.6048 4.0257
H 1.5809 -0.0794 -1.9188
H 0.6610 3.2103 -0.7900
H 1.9879 -1.3698 4.7819
O 1.1075 -2.2383 2.3187
N 0.4587 1.1512 -0.6535
C -2.5104 -0.7902 -2.6087